## Conformers, computed (gas phase, atoms numbered as in the SMILES, hydrogens last, ±0.1 kcal/mol)

### CN(C)/C=C\C=C\c1ccc(C#N)cc1

conformer,shape,relative energy (kcal/mol)
1,C1-N2-C4-C5 -154°; C4-C5-C6-C7 -177°; C6-C7-C8-C9 -175°,0.00
2,C1-N2-C4-C5 4°; C4-C5-C6-C7 180°; C6-C7-C8-C9 9°,0.03
3,C1-N2-C4-C5 -62°; C4-C5-C6-C7 172°; C6-C7-C8-C9 172°,1.13
4,C1-N2-C4-C5 -31°; C4-C5-C6-C7 -33°; C6-C7-C8-C9 165°,3.45
5,C1-N2-C4-C5 -15°; C4-C5-C6-C7 -36°; C6-C7-C8-C9 165°,3.54

### CN(C)/C=C/C=C/c1ccc(F)cc1

conformer,shape,relative energy (kcal/mol)
1,C1-N2-C4-C5 149°; C4-C5-C6-C7 -180°; C6-C7-C8-C9 177°,0.00
2,C1-N2-C4-C5 -147°; C4-C5-C6-C7 30°; C6-C7-C8-C9 -165°,2.77
3,C1-N2-C4-C5 153°; C4-C5-C6-C7 30°; C6-C7-C8-C9 -164°,3.62

### CN(C)/C=C/C=C\c1ccc(F)cc1

conformer,shape,relative energy (kcal/mol)
1,C1-N2-C4-C5 -150°; C4-C5-C6-C7 -177°; C6-C7-C8-C9 -143°,0.00
2,C1-N2-C4-C5 149°; C4-C5-C6-C7 -178°; C6-C7-C8-C9 -142°,0.00
3,C1-N2-C4-C5 151°; C4-C5-C6-C7 -34°; C6-C7-C8-C9 141°,3.73
4,C1-N2-C4-C5 -151°; C4-C5-C6-C7 -34°; C6-C7-C8-C9 136°,4.13

### CN(C)/C=C/C=C/c1ccc([N+](=O)[O-])cc1

conformer,shape,relative energy (kcal/mol)
1,C1-N2-C4-C5 -9°; C4-C5-C6-C7 178°; C6-C7-C8-C9 175°; C10-C11-N12-O13 0°,0.00
2,C1-N2-C4-C5 150°; C4-C5-C6-C7 178°; C6-C7-C8-C9 -14°; C10-C11-N12-O13 179°,0.06
3,C1-N2-C4-C5 149°; C4-C5-C6-C7 -28°; C6-C7-C8-C9 -13°; C10-C11-N12-O13 180°,2.94